**Computed tautomeric equilibria (gas phase, 298.15 K, ±0.5 kcal/mol)**

tautomer A: tautomer B | ΔH (A to B) (kcal/mol) | ΔG (A to B) (kcal/mol)
C=CC(N)=C(O)OCCO: C=CC(N)C(=O)OCCO | -15.7 | -15.6
C=CC(=N)C(O)OCCO: C=CC(N)C(=O)OCCO | -14.9 | -15.6
C=CC(N)=C(O)OCCl: C=CC(N)C(=O)OCCl | -14.0 | -14.7
C=CC(=N)C(O)OCCl: C=CC(N)C(=O)OCCl | -11.9 | -12.6
C=CC(=N)C(O)OCN(C)C: C=CC(N)C(=O)OCN(C)C | -15.5 | -16.6
C=CC(N)=C(O)OCN(C)C: C=CC(N)C(=O)OCN(C)C | -16.8 | -17.7
C=CC(=N)C(O)OCNC(C)=O: C=CC(N)C(=O)OCNC(C)=O | -16.3 | -17.3
C=CC(N)C(=O)OCNC(=C)O: C=CC(N)C(=O)OCNC(C)=O | -25.6 | -26.7
C=CC(N)=C(O)OCN=C(C)O: C=CC(N)C(=O)OCNC(C)=O | -33.1 | -34.6
C=CC(N)C(=O)OCN=C(C)O: C=CC(N)C(=O)OCNC(C)=O | -14.8 | -15.9
C=CC(=N)C(O)OCOC: C=CC(N)C(=O)OCOC | -14.8 | -14.6
C=CC(N)=C(O)OCOC: C=CC(N)C(=O)OCOC | -17.7 | -17.8
C=CC(N)=C(O)OCOC(=C)O: C=CC(N)C(=O)OCOC(C)=O | -43.5 | -44.1
C=CC(N)=C(O)OCOC(C)=O: C=CC(N)C(=O)OCOC(C)=O | -17.8 | -18.5
C=CC(N)C(=O)OCOC(=C)O: C=CC(N)C(=O)OCOC(C)=O | -25.9 | -27.2
C=CC(=N)C(O)OCOC(=C)O: C=CC(N)C(=O)OCOC(C)=O | -41.1 | -41.8
C=CC(N)=C(O)OCS(C)(=O)=O: C=CC(N)C(=O)OCS(C)(=O)=O | -16.0 | -16.5
C=CC(=N)C(O)OCS(C)(=O)=O: C=CC(N)C(=O)OCS(C)(=O)=O | -16.7 | -17.1
C=CC(N)=C(O)OC=[N+]([O-])O: C=CC(N)C(=O)OC[N+](=O)[O-] | -31.2 | -31.5
C=CC(N)=C(O)OC[N+](=O)[O-]: C=CC(N)C(=O)OC[N+](=O)[O-] | -15.1 | -15.6
C=CC(=N)C(O)OC[N+](=O)[O-]: C=CC(N)C(=O)OC[N+](=O)[O-] | -12.0 | -12.7
C=CC(N)C(=O)OC=[N+]([O-])O: C=CC(N)C(=O)OC[N+](=O)[O-] | -17.6 | -16.8